Conformers (calculated, gas phase, atoms numbered as in the SMILES, hydrogens last, ±0.4 kJ/mol):

N#CCOC(=O)c1cccc(CN)c1

conformer: shape, relative energy (kJ/mol)
1: C2-C3-O4-C5 -180°; C3-O4-C5-O6 0°; O4-C5-C7-C8 -179°; C10-C11-C12-N13 42°; C11-C12-N13-H22 -175°, 0.0
2: C2-C3-O4-C5 180°; C3-O4-C5-O6 0°; O4-C5-C7-C8 0°; C10-C11-C12-N13 -42°; C11-C12-N13-H22 174°, 0.0
3: C2-C3-O4-C5 79°; C3-O4-C5-O6 1°; O4-C5-C7-C8 1°; C10-C11-C12-N13 42°; C11-C12-N13-H22 68°, 0.6
4: C2-C3-O4-C5 179°; C3-O4-C5-O6 0°; O4-C5-C7-C8 1°; C10-C11-C12-N13 90°; C11-C12-N13-H22 58°, 1.9
5: C2-C3-O4-C5 -179°; C3-O4-C5-O6 0°; O4-C5-C7-C8 180°; C10-C11-C12-N13 89°; C11-C12-N13-H22 59°, 2.1

N#CCOC(=O)c1cccc(F)c1

1: C2-C3-O4-C5 -180°; C3-O4-C5-O6 0°; O4-C5-C7-C8 0°, 0.0
2: C2-C3-O4-C5 -78°; C3-O4-C5-O6 -1°; O4-C5-C7-C8 179°, 0.7

N#CCOC(=O)c1cccc(O)c1

1: C2-C3-O4-C5 -179°; C3-O4-C5-O6 0°; O4-C5-C7-C8 0°; C10-C11-O12-H19 -179°, 0.0
2: C2-C3-O4-C5 -179°; C3-O4-C5-O6 0°; O4-C5-C7-C8 180°; C10-C11-O12-H19 179°, 0.5
3: C2-C3-O4-C5 179°; C3-O4-C5-O6 0°; O4-C5-C7-C8 1°; C10-C11-O12-H19 1°, 2.1
4: C2-C3-O4-C5 79°; C3-O4-C5-O6 1°; O4-C5-C7-C8 -178°; C10-C11-O12-H19 -178°, 2.1
5: C2-C3-O4-C5 -180°; C3-O4-C5-O6 0°; O4-C5-C7-C8 180°; C10-C11-O12-H19 1°, 2.3

N#CCOC(=O)c1cccc([N+](=O)[O-])c1

1: C2-C3-O4-C5 78°; C3-O4-C5-O6 2°; O4-C5-C7-C8 -179°; C10-C11-N12-O13 -2°, 0.0
2: C2-C3-O4-C5 -179°; C3-O4-C5-O6 0°; O4-C5-C7-C8 -1°; C10-C11-N12-O13 180°, 0.7
3: C2-C3-O4-C5 -180°; C3-O4-C5-O6 0°; O4-C5-C7-C8 180°; C10-C11-N12-O13 -180°, 0.9
4: C2-C3-O4-C5 -80°; C3-O4-C5-O6 -2°; O4-C5-C7-C8 -6°; C10-C11-N12-O13 -1°, 1.8
5: C2-C3-O4-C5 116°; C3-O4-C5-O6 2°; O4-C5-C7-C8 6°; C10-C11-N12-O13 -179°, 4.0

N#CCOC(=O)c1ccccc1

1: C2-C3-O4-C5 -179°; C3-O4-C5-O6 0°; O4-C5-C7-C8 -1°, 0.0
2: C2-C3-O4-C5 -79°; C3-O4-C5-O6 -1°; O4-C5-C7-C8 178°, 0.9

N#Cc1cccc(C(=O)OCC(N)=O)c1

1: C6-C7-C8-O9 -179°; C7-C8-O10-C11 177°; C8-O10-C11-C12 88°; O10-C11-C12-N13 -62°; C11-C12-N13-H21 -177°; hydrogen bond N13-H···O9 2.08 Å, 0.0
2: C6-C7-C8-O9 5°; C7-C8-O10-C11 -180°; C8-O10-C11-C12 -173°; O10-C11-C12-N13 5°; C11-C12-N13-H21 178°, 0.3
3: C6-C7-C8-O9 -4°; C7-C8-O10-C11 179°; C8-O10-C11-C12 86°; O10-C11-C12-N13 10°; C11-C12-N13-H21 4°, 0.9
4: C6-C7-C8-O9 -173°; C7-C8-O10-C11 -179°; C8-O10-C11-C12 -168°; O10-C11-C12-N13 10°; C11-C12-N13-H21 177°, 2.1